**Computed conformers of O=C(O)C/C(=N\O)c1ccc([N+](=O)[O-])cc1 (gas phase, atoms numbered as in the SMILES, hydrogens last, ±0.004 eV)**

conformer: shape | relative energy (eV)
1: O1-C2-O3-H17 0°; O1-C2-C4-C5 -24°; C2-C4-C5-N6 -82°; C5-N6-O7-H20 178°; C4-C5-C8-C9 151° | 0.000
2: O1-C2-O3-H17 0°; O1-C2-C4-C5 134°; C2-C4-C5-N6 122°; C5-N6-O7-H20 -180°; C4-C5-C8-C9 167° | 0.017
3: O1-C2-O3-H17 0°; O1-C2-C4-C5 -121°; C2-C4-C5-N6 -107°; C5-N6-O7-H20 -179°; C4-C5-C8-C9 175° | 0.018
4: O1-C2-O3-H17 1°; O1-C2-C4-C5 -145°; C2-C4-C5-N6 73°; C5-N6-O7-H20 -178°; C4-C5-C8-C9 -152° | 0.027